# Effects of one substituent (computed, gas phase, 298.15 K, from a machine-learned potential, ±0.5 kcal/mol)

## Bond dissociation enthalpy

substituent: molecule | product | bond dissociation enthalpy (kcal/mol)
methylthio: CSC1CCN(C#N)C(=O)C1 | CSC1C[CH]N(C#N)C(=O)C1 + [H] | 94.5
acetamido: CC(=O)NC1CCN(C#N)C(=O)C1 | CC(=O)NC1C[CH]N(C#N)C(=O)C1 + [H] | 94.1
chloro: N#CN1CCC(Cl)CC1=O | N#CN1[CH]CC(Cl)CC1=O + [H] | 95.0
carbamoyl: N#CN1CCC(C(N)=O)CC1=O | N#CN1[CH]CC(C(N)=O)CC1=O + [H] | 94.1
mercapto: N#CN1CCC(S)CC1=O | N#CN1[CH]CC(S)CC1=O + [H] | 94.4
tert-butyl: CC(C)(C)C1CCN(C#N)C(=O)C1 | CC(C)(C)C1C[CH]N(C#N)C(=O)C1 + [H] | 94.6
cyclopropyl: N#CN1CCC(C2CC2)CC1=O | N#CN1[CH]CC(C2CC2)CC1=O + [H] | 94.4
H: N#CN1CCCCC1=O | N#CN1[CH]CCCC1=O + [H] | 94.4
formyl: N#CN1CCC(C=O)CC1=O | N#CN1[CH]CC(C=O)CC1=O + [H] | 94.5
hydroxymethyl: N#CN1CCC(CO)CC1=O | N#CN1[CH]CC(CO)CC1=O + [H] | 94.4
amino: N#CN1CCC(N)CC1=O | N#CN1[CH]CC(N)CC1=O + [H] | 94.9
vinyl: C=CC1CCN(C#N)C(=O)C1 | C=CC1C[CH]N(C#N)C(=O)C1 + [H] | 94.5
phenyl: N#CN1CCC(c2ccccc2)CC1=O | N#CN1[CH]CC(c2ccccc2)CC1=O + [H] | 94.3
methyl: CC1CCN(C#N)C(=O)C1 | CC1C[CH]N(C#N)C(=O)C1 + [H] | 94.4
methylsulfonyl: CS(=O)(=O)C1CCN(C#N)C(=O)C1 | CS(=O)(=O)C1C[CH]N(C#N)C(=O)C1 + [H] | 95.1
nitro: N#CN1CCC([N+](=O)[O-])CC1=O | N#CN1[CH]CC([N+](=O)[O-])CC1=O + [H] | 94.9
dimethylamino: CN(C)C1CCN(C#N)C(=O)C1 | CN(C)C1C[CH]N(C#N)C(=O)C1 + [H] | 94.8
fluoro: N#CN1CCC(F)CC1=O | N#CN1[CH]CC(F)CC1=O + [H] | 95.3
benzyl: N#CN1CCC(Cc2ccccc2)CC1=O | N#CN1[CH]CC(Cc2ccccc2)CC1=O + [H] | 94.5
methoxycarbonyl: COC(=O)C1CCN(C#N)C(=O)C1 | COC(=O)C1C[CH]N(C#N)C(=O)C1 + [H] | 94.3

substituent: molecule | product | bond dissociation enthalpy (kcal/mol)
methylthio: CSc1cccc(C(=O)OCC(F)(F)F)c1 | CSc1[c]ccc(C(=O)OCC(F)(F)F)c1 + [H] | 113.5
methoxycarbonyl: COC(=O)c1cccc(C(=O)OCC(F)(F)F)c1 | COC(=O)c1[c]ccc(C(=O)OCC(F)(F)F)c1 + [H] | 114.3
nitro: O=C(OCC(F)(F)F)c1cccc([N+](=O)[O-])c1 | O=C(OCC(F)(F)F)c1cc[c]c([N+](=O)[O-])c1 + [H] | 115.8
amino: Nc1cccc(C(=O)OCC(F)(F)F)c1 | Nc1[c]ccc(C(=O)OCC(F)(F)F)c1 + [H] | 113.4
acetyl: CC(=O)c1cccc(C(=O)OCC(F)(F)F)c1 | CC(=O)c1[c]ccc(C(=O)OCC(F)(F)F)c1 + [H] | 112.8
trifluoromethyl: O=C(OCC(F)(F)F)c1cccc(C(F)(F)F)c1 | O=C(OCC(F)(F)F)c1cc[c]c(C(F)(F)F)c1 + [H] | 114.5
dimethylamino: CN(C)c1cccc(C(=O)OCC(F)(F)F)c1 | CN(C)c1[c]ccc(C(=O)OCC(F)(F)F)c1 + [H] | 111.4
formyl: O=Cc1cccc(C(=O)OCC(F)(F)F)c1 | O=Cc1[c]ccc(C(=O)OCC(F)(F)F)c1 + [H] | 114.1
tert-butyl: CC(C)(C)c1cccc(C(=O)OCC(F)(F)F)c1 | CC(C)(C)c1[c]ccc(C(=O)OCC(F)(F)F)c1 + [H] | 111.5
cyclopropyl: O=C(OCC(F)(F)F)c1cccc(C2CC2)c1 | O=C(OCC(F)(F)F)c1cc[c]c(C2CC2)c1 + [H] | 112.3
H: O=C(OCC(F)(F)F)c1ccccc1 | O=C(OCC(F)(F)F)c1cc[c]cc1 + [H] | 112.9
carbamoyl: NC(=O)c1cccc(C(=O)OCC(F)(F)F)c1 | NC(=O)c1[c]ccc(C(=O)OCC(F)(F)F)c1 + [H] | 111.9
vinyl: C=Cc1cccc(C(=O)OCC(F)(F)F)c1 | C=Cc1[c]ccc(C(=O)OCC(F)(F)F)c1 + [H] | 113.1
mercapto: O=C(OCC(F)(F)F)c1cccc(S)c1 | O=C(OCC(F)(F)F)c1cc[c]c(S)c1 + [H] | 113.6
chloro: O=C(OCC(F)(F)F)c1cccc(Cl)c1 | O=C(OCC(F)(F)F)c1cc[c]c(Cl)c1 + [H] | 114.7
acetoxy: CC(=O)Oc1cccc(C(=O)OCC(F)(F)F)c1 | CC(=O)Oc1[c]ccc(C(=O)OCC(F)(F)F)c1 + [H] | 113.8
ethynyl: C#Cc1cccc(C(=O)OCC(F)(F)F)c1 | C#Cc1[c]ccc(C(=O)OCC(F)(F)F)c1 + [H] | 114.2
methyl: Cc1cccc(C(=O)OCC(F)(F)F)c1 | Cc1[c]ccc(C(=O)OCC(F)(F)F)c1 + [H] | 112.7
methylsulfonyl: CS(=O)(=O)c1cccc(C(=O)OCC(F)(F)F)c1 | CS(=O)(=O)c1[c]ccc(C(=O)OCC(F)(F)F)c1 + [H] | 114.8
methoxy: COc1cccc(C(=O)OCC(F)(F)F)c1 | COc1[c]ccc(C(=O)OCC(F)(F)F)c1 + [H] | 113.4

## Deprotonation enthalpy

substituent: molecule | product | deprotonation enthalpy (kcal/mol)
aminomethyl: NCCC(=O)CC=O | NC[CH-]C(=O)CC=O | 351.9
mercapto: O=CCC(=O)CS | O=CCC(=O)[CH-]S | 344.8
H: CC(=O)CC=O | [CH2-]C(=O)CC=O | 356.7
vinyl: C=CCC(=O)CC=O | C=C[CH-]C(=O)CC=O | 341.7
hydroxymethyl: O=CCC(=O)CCO | O=CCC(=O)[CH-]CO | 347.5
fluoro: O=CCC(=O)CF | O=CCC(=O)[CH-]F | 353.5
azidocarbonyl: [N-]=[N+]=NC(=O)CC(=O)CC=O | [N-]=[N+]=NC(=O)[CH-]C(=O)CC=O | 323.7
nitro: O=CCC(=O)C[N+](=O)[O-] | O=CCC(=O)[CH-][N+](=O)[O-] | 323.3
amino: NCC(=O)CC=O | N[CH-]C(=O)CC=O | 353.6
methoxycarbonyl: COC(=O)CC(=O)CC=O | COC(=O)[CH-]C(=O)CC=O | 334.0
acetamido: CC(=O)NCC(=O)CC=O | CC(=O)N[CH-]C(=O)CC=O | 342.5
ethyl: CCCC(=O)CC=O | CC[CH-]C(=O)CC=O | 355.1
methoxy: COCC(=O)CC=O | CO[CH-]C(=O)CC=O | 354.6
cyclopropyl: O=CCC(=O)CC1CC1 | O=CCC(=O)[CH-]C1CC1 | 353.7
azido: [N-]=[N+]=NCC(=O)CC=O | [N-]=[N+]=N[CH-]C(=O)CC=O | 341.8
ethynyl: C#CCC(=O)CC=O | C#C[CH-]C(=O)CC=O | 340.0
formyl: O=CCC(=O)CC=O | O=C[CH-]C(=O)CC=O | 329.1
isopropyl: CC(C)CC(=O)CC=O | CC(C)[CH-]C(=O)CC=O | 354.1
dimethylamino: CN(C)CC(=O)CC=O | CN(C)[CH-]C(=O)CC=O | 355.2
4-cyanophenyl: N#Cc1ccc(CC(=O)CC=O)cc1 | N#Cc1ccc([CH-]C(=O)CC=O)cc1 | 327.8